Conformers of C=C(C)CC(=N)[N+](=O)[O-], calculated (isolated molecules, atoms numbered as in the SMILES, hydrogens last, machine-learned potential, ±0.1 kcal/mol)

{"conformer": "1", "shape": "C1-C2-C4-C5 -107°; C2-C4-C5-N6 -96°; C4-C5-N7-O8 9°; hydrogen bond N6-H···O9 2.14 Å", "relative_energy_kcal_per_mol": 0.00}
{"conformer": "2", "shape": "C1-C2-C4-C5 -38°; C2-C4-C5-N6 109°; C4-C5-N7-O8 -7°; hydrogen bond N6-H···O9 2.16 Å", "relative_energy_kcal_per_mol": 0.16}
{"conformer": "3", "shape": "C1-C2-C4-C5 -112°; C2-C4-C5-N6 4°; C4-C5-N7-O8 1°; hydrogen bond N6-H···O9 2.14 Å", "relative_energy_kcal_per_mol": 0.31}
{"conformer": "4", "shape": "C1-C2-C4-C5 116°; C2-C4-C5-N6 -89°; C4-C5-N7-O8 -174°; hydrogen bond N6-H···O8 2.14 Å", "relative_energy_kcal_per_mol": 1.18}